Calculated electron affinities of radicals (gas phase, 298.15 K, from a machine-learned potential, ±0.6 kcal/mol):

| radical | anion | electron affinity (kcal/mol) |
| --- | --- | --- |
| COC(=O)C1CCC([N]N)(NO)N1 | COC(=O)C1CCC([N-]N)(NO)N1 | 20.5 |
| COC(=O)C1CCC([N]O)(NN)N1 | COC(=O)C1CCC([N-]O)(NN)N1 | 22.1 |
| COC(=O)C1CCC(NN)(N[O])N1 | COC(=O)C1CCC(NN)(N[O-])N1 | 23.9 |
| COC(=O)[C]1CCC(NN)(NO)N1 | COC(=O)[C-]1CCC(NN)(NO)N1 | 28.9 |
| COC(=O)C1(S)CCC(COc2ccc(N[O])cc2C(F)F)SC1 | COC(=O)C1(S)CCC(COc2ccc(N[O-])cc2C(F)F)SC1 | 29.4 |
| COC(=O)COC(=O)[C](N)Cl | COC(=O)COC(=O)[C-](N)Cl | 35.4 |
| CC(=O)N[CH]C(=O)N(C)C | CC(=O)N[CH-]C(=O)N(C)C | 35.8 |
| COC(=O)C1(S)CCC(COc2ccc([N]O)cc2C(F)F)SC1 | COC(=O)C1(S)CCC(COc2ccc([N-]O)cc2C(F)F)SC1 | 36.7 |
| [CH2]C(=O)NCC(=O)N(C)C | [CH2-]C(=O)NCC(=O)N(C)C | 40.3 |
| COC(=O)[CH]CCCS | COC(=O)[CH-]CCCS | 42.0 |
| COC(=O)[CH]OC(=O)C(N)Cl | COC(=O)[CH-]OC(=O)C(N)Cl | 47.5 |
| COC(=O)CCCC[S] | COC(=O)CCCC[S-] | 49.7 |
| C=CS(=O)(=O)[CH]CC#CC | C=CS(=O)(=O)[CH-]CC#CC | 51.4 |
| COC(=O)C1CCC(NN)(NO)[N]1 | COC(=O)C1CCC(NN)(NO)[N-]1 | 52.2 |
| Cc1ccc(CC(C[O])P(C)C)cc1 | Cc1ccc(CC(C[O-])P(C)C)cc1 | 52.8 |
| Cc1ccc([CH]C(=O)OO)cc1 | Cc1ccc([CH-]C(=O)OO)cc1 | 53.5 |
| Cc1ccc(CC(=O)O[O])cc1 | Cc1ccc(CC(=O)O[O-])cc1 | 60.4 |
| [O]c1cccc2ccc(C(F)(F)F)cc12 | [O-]c1cccc2ccc(C(F)(F)F)cc12 | 62.2 |
| COC(=O)C1([S])CCC(COc2ccc(NO)cc2C(F)F)SC1 | COC(=O)C1([S-])CCC(COc2ccc(NO)cc2C(F)F)SC1 | 66.6 |
| CC(=O)[N]CC(=O)N(C)C | CC(=O)[N-]CC(=O)N(C)C | 69.3 |